# Acidities of COc1ccc(C2COC(=O)C2N)cc1 (computed, gas phase, 298.15 K, machine-learned potential, ±3 kJ/mol)

ion formed                    atom  deprotonation enthalpy (kJ/mol)
COc1ccc(C2COC(=O)[C-]2N)cc1   C     1522.5
COc1ccc(C2COC(=O)C2[NH-])cc1  N     1572.0